**Bonds broken and formed, computed (isolated molecules, 298.15 K, bond dissociation enthalpies in kJ/mol, ±2 kJ/mol)**

COC(=O)CNCN + hydrogen chloride, Cl -> COC(=O)CNCCl + ammonia, N; broken C-N in COC(=O)CNCN 341, Cl-H in hydrogen chloride, Cl 431; formed C-Cl in COC(=O)CNCCl 342, N-H in ammonia, N 449; ΔH 772 - 791 = -19 kJ/mol